# Effects of one substituent, computed (gas phase)

## Length of the C=N bond

substituent: molecule | length of the C=N bond (Å)
nitro: CC(=N)[N+](=O)[O-] | 1.251
acetoxy: CC(=N)OC(C)=O | 1.256
trifluoromethoxy: CC(=N)OC(F)(F)F | 1.257
methylsulfonyl: CC(=N)S(C)(=O)=O | 1.263
phenoxy: CC(=N)Oc1ccccc1 | 1.263
chloromethyl: CC(=N)CCl | 1.268
mercapto: CC(=N)S | 1.269
fluoromethyl: CC(=N)CF | 1.269
methoxycarbonyl: COC(=O)C(C)=N | 1.271
cyanomethyl: CC(=N)CC#N | 1.271
difluoromethyl: CC(=N)C(F)F | 1.271
aminomethyl: CC(=N)CN | 1.271
H: CC=N | 1.271
hydroxymethyl: CC(=N)CO | 1.272
benzyl: CC(=N)Cc1ccccc1 | 1.272
propargyl: C#CCC(C)=N | 1.272
carbamoyl: CC(=N)C(N)=O | 1.274
ethyl: CCC(C)=N | 1.274
2-oxopropyl: CC(=N)CC(C)=O | 1.274
acetamido: CC(=N)NC(C)=O | 1.275
methyl: CC(C)=N | 1.275
cyclobutyl: CC(=N)C1CCC1 | 1.275
acetyl: CC(=N)C(C)=O | 1.275
isopropyl: CC(=N)C(C)C | 1.276
2-hydroxyethyl: CC(=N)CCO | 1.276
amino: CC(=N)N | 1.276
4-pyridyl: CC(=N)c1ccncc1 | 1.277
4-cyanophenyl: CC(=N)c1ccc(C#N)cc1 | 1.277
4-(trifluoromethyl)phenyl: CC(=N)c1ccc(C(F)(F)F)cc1 | 1.277
4-chlorophenyl: CC(=N)c1ccc(Cl)cc1 | 1.278
4-fluorophenyl: CC(=N)c1ccc(F)cc1 | 1.278
phenyl: CC(=N)c1ccccc1 | 1.279
ethynyl: C#CC(C)=N | 1.279
4-methylphenyl: CC(=N)c1ccc(C)cc1 | 1.279
4-methoxyphenyl: COc1ccc(C(C)=N)cc1 | 1.279
propynyl: CC#CC(C)=N | 1.280
isopropenyl: C=C(C)C(C)=N | 1.281
silyl: CC(=N)[SiH3] | 1.282
dihydroxyboryl: CC(=N)B(O)O | 1.283
trimethylsilyl: CC(=N)[Si](C)(C)C | 1.284

## Length of the C=O bond

substituent: molecule | length of the C=O bond (Å)
bromo: O=C(NCBr)NC[N+](=O)[O-] | 1.209
nitro: O=C(NC[N+](=O)[O-])NC[N+](=O)[O-] | 1.209
fluoro: O=C(NCF)NC[N+](=O)[O-] | 1.210
chloro: O=C(NCCl)NC[N+](=O)[O-] | 1.210
cyano: N#CCNC(=O)NC[N+](=O)[O-] | 1.210
trifluoromethyl: O=C(NC[N+](=O)[O-])NCC(F)(F)F | 1.211
ethynyl: C#CCNC(=O)NC[N+](=O)[O-] | 1.212
acetoxy: CC(=O)OCNC(=O)NC[N+](=O)[O-] | 1.213
methoxy: COCNC(=O)NC[N+](=O)[O-] | 1.214
mercapto: O=C(NCS)NC[N+](=O)[O-] | 1.214
H: CNC(=O)NC[N+](=O)[O-] | 1.214
methylsulfonyl: CS(=O)(=O)CNC(=O)NC[N+](=O)[O-] | 1.214
amino: NCNC(=O)NC[N+](=O)[O-] | 1.214
cyclopropyl: O=C(NCC1CC1)NC[N+](=O)[O-] | 1.214
methylthio: CSCNC(=O)NC[N+](=O)[O-] | 1.215
methyl: CCNC(=O)NC[N+](=O)[O-] | 1.215
ethyl: CCCNC(=O)NC[N+](=O)[O-] | 1.215
dimethylamino: CN(C)CNC(=O)NC[N+](=O)[O-] | 1.215
phenyl: O=C(NCc1ccccc1)NC[N+](=O)[O-] | 1.215
carboxy: O=C(O)CNC(=O)NC[N+](=O)[O-] | 1.215
formyl: O=CCNC(=O)NC[N+](=O)[O-] | 1.215
tert-butyl: CC(C)(C)CNC(=O)NC[N+](=O)[O-] | 1.215
isopropyl: CC(C)CNC(=O)NC[N+](=O)[O-] | 1.215
methoxycarbonyl: COC(=O)CNC(=O)NC[N+](=O)[O-] | 1.215
vinyl: C=CCNC(=O)NC[N+](=O)[O-] | 1.215
benzyl: O=C(NCCc1ccccc1)NC[N+](=O)[O-] | 1.216
acetyl: CC(=O)CNC(=O)NC[N+](=O)[O-] | 1.216
acetamido: CC(=O)NCNC(=O)NC[N+](=O)[O-] | 1.216
carbamoyl: NC(=O)CNC(=O)NC[N+](=O)[O-] | 1.216
hydroxymethyl: O=C(NCCO)NC[N+](=O)[O-] | 1.216
hydroxy: O=C(NCO)NC[N+](=O)[O-] | 1.217
aminomethyl: NCCNC(=O)NC[N+](=O)[O-] | 1.217

bromo: CSCC(=O)N(C)CBr | 1.216
fluoro: CSCC(=O)N(C)CF | 1.217
chloro: CSCC(=O)N(C)CCl | 1.217
nitro: CSCC(=O)N(C)C[N+](=O)[O-] | 1.217
acetoxy: CSCC(=O)N(C)COC(C)=O | 1.218
cyano: CSCC(=O)N(C)CC#N | 1.220
trifluoromethyl: CSCC(=O)N(C)CC(F)(F)F | 1.220
ethynyl: C#CCN(C)C(=O)CSC | 1.221
hydroxy: CSCC(=O)N(C)CO | 1.221
carboxy: CSCC(=O)N(C)CC(=O)O | 1.222
acetamido: CSCC(=O)N(C)CNC(C)=O | 1.222
formyl: CSCC(=O)N(C)CC=O | 1.223
methoxycarbonyl: COC(=O)CN(C)C(=O)CSC | 1.223
dimethylamino: CSCC(=O)N(C)CN(C)C | 1.223
methoxy: COCN(C)C(=O)CSC | 1.223
methylsulfonyl: CSCC(=O)N(C)CS(C)(=O)=O | 1.224
vinyl: C=CCN(C)C(=O)CSC | 1.224
methylthio: CSCC(=O)N(C)CSC | 1.224
amino: CSCC(=O)N(C)CN | 1.224
mercapto: CSCC(=O)N(C)CS | 1.224
H: CSCC(=O)N(C)C | 1.224
acetyl: CSCC(=O)N(C)CC(C)=O | 1.225
allyl: C=CCCN(C)C(=O)CSC | 1.225
tert-butyl: CSCC(=O)N(C)CC(C)(C)C | 1.225
isopropyl: CSCC(=O)N(C)CC(C)C | 1.225
aminomethyl: CSCC(=O)N(C)CCN | 1.225
ethyl: CCCN(C)C(=O)CSC | 1.225
methyl: CCN(C)C(=O)CSC | 1.225
4-fluorophenyl: CSCC(=O)N(C)Cc1ccc(F)cc1 | 1.226
phenyl: CSCC(=O)N(C)Cc1ccccc1 | 1.226
cyclopropyl: CSCC(=O)N(C)CC1CC1 | 1.226
benzyl: CSCC(=O)N(C)CCc1ccccc1 | 1.227
carbamoyl: CSCC(=O)N(C)CC(N)=O | 1.232
hydroxymethyl: CSCC(=O)N(C)CCO | 1.232